Reaction enthalpies from bond strengths (calculated, gas phase, 298.15 K, bond dissociation enthalpies in kcal/mol, ±0.5 kcal/mol)

CC(C)COC(=O)CCO + CCl -> CC(=O)OCC(C)C + OCCCl: ΔH -0.4 kcal/mol
  broken: C-C in CC(C)COC(=O)CCO 95.9, C-Cl in CCl 83.6
  formed: C-C in CC(=O)OCC(C)C 93.9, C-Cl in OCCCl 86.0